**Enthalpies of isomers (calculated, gas phase, 298.15 K)**

C10H11F (±0.9 kJ/mol)

{"isomer": "Cc1ccc(C/C=C\\F)cc1", "enthalpy_above_the_lowest_of_these_kj_per_mol": 0.0}
{"isomer": "Cc1ccc(C/C=C/F)cc1", "enthalpy_above_the_lowest_of_these_kj_per_mol": 1.6}

C5H11FSi (±0.7 kJ/mol)

{"isomer": "FC[C@H]1CC[C@@H]1[SiH3]", "enthalpy_above_the_lowest_of_these_kj_per_mol": 0.0}
{"isomer": "FC[C@H]1CC[C@H]1[SiH3]", "enthalpy_above_the_lowest_of_these_kj_per_mol": 2.7}

C6H10N2O (±0.8 kJ/mol)

{"isomer": "C=C/C=C(\\N)C(=O)CN", "enthalpy_above_the_lowest_of_these_kj_per_mol": 0.0}
{"isomer": "C=C/C=C(/N)C(=O)CN", "enthalpy_above_the_lowest_of_these_kj_per_mol": 20.3}

C10H19NO (±0.9 kJ/mol)

{"isomer": "ON[C@H]1CC[C@@H]2CCCCC[C@@H]21", "enthalpy_above_the_lowest_of_these_kj_per_mol": 0.0}
{"isomer": "ON[C@H]1CC[C@H]2CCCCC[C@@H]21", "enthalpy_above_the_lowest_of_these_kj_per_mol": 4.6}
{"isomer": "ON[C@H]1CC[C@@H]2CCCCC[C@H]21", "enthalpy_above_the_lowest_of_these_kj_per_mol": 9.6}
{"isomer": "ON[C@H]1CC[C@H]2CCCCC[C@H]21", "enthalpy_above_the_lowest_of_these_kj_per_mol": 10.6}

C9H11NOS (±0.9 kJ/mol)

{"isomer": "OCC/N=C/C=C/c1cccs1", "enthalpy_above_the_lowest_of_these_kj_per_mol": 0.0}
{"isomer": "OCC/N=C\\C=C\\c1cccs1", "enthalpy_above_the_lowest_of_these_kj_per_mol": 10.5}
{"isomer": "OCC/N=C/C=C\\c1cccs1", "enthalpy_above_the_lowest_of_these_kj_per_mol": 12.5}
{"isomer": "OCC/N=C\\C=C/c1cccs1", "enthalpy_above_the_lowest_of_these_kj_per_mol": 25.3}

C19H28NO3P (±4 kJ/mol)

{"isomer": "CP(C)[C@H]1C[C@@]2(C)OCCC[C@H]2[C@]1(NCc1ccccc1)C(=O)O", "enthalpy_above_the_lowest_of_these_kj_per_mol": 0.0}
{"isomer": "CP(C)O[C@H](c1ccnc(C(C)(C)C)c1)[C@H]1[C@H]2O[C@H]2[C@H]2CCO[C@H]21", "enthalpy_above_the_lowest_of_these_kj_per_mol": 85.9}

C8H9F3O (±0.9 kJ/mol)

{"isomer": "O=C[C@H](/C=C/C1CC1)C(F)(F)F", "enthalpy_above_the_lowest_of_these_kj_per_mol": 0.0}
{"isomer": "O=C[C@H](/C=C\\C1CC1)C(F)(F)F", "enthalpy_above_the_lowest_of_these_kj_per_mol": 4.6}

C14H17NO (±1.1 kJ/mol)

{"isomer": "Cc1ccc([C@H]2NC(=O)[C@@H]2C2CCC2)cc1", "enthalpy_above_the_lowest_of_these_kj_per_mol": 0.0}
{"isomer": "Cc1ccc([C@H]2NC(=O)[C@H]2C2CCC2)cc1", "enthalpy_above_the_lowest_of_these_kj_per_mol": 1.6}